Deprotonation enthalpies (calculated, gas phase, 298.15 K, ±2 kJ/mol)

COC(=O)c1nc(CN)co1:

ion formed,atom,deprotonation enthalpy (kJ/mol)
COC(=O)c1nc(C[NH-])co1,N,1607.9

COC(=O)c1nc(CO)co1:

ion formed,atom,deprotonation enthalpy (kJ/mol)
COC(=O)c1nc(C[O-])co1,O,1524.9